## Enthalpies of isomers (calculated, gas phase, 298.15 K)

### C7H13NO3 (±0.2 kcal/mol)

isomer	enthalpy above the lowest of these (kcal/mol)
NC[C@H](O)/C=C/C(=O)CCO	0.0
NC[C@H](O)/C=C\C(=O)CCO	0.1

### C9H13FN2 (±0.5 kcal/mol)

isomer	enthalpy above the lowest of these (kcal/mol)
NC[C@H](F)Cc1ccc(N)cc1	0.0
NC[C@H](CF)c1ccc(N)cc1	3.8
NC[C@H](N)Cc1ccc(F)cc1	5.9
CN(C)[C@H](F)Cc1ccncc1	13.3
CN(C)c1cccc(NCF)c1	14.2
CN(C)CNc1cccc(F)c1	18.1

### C8H11NO4 (±0.6 kcal/mol)

isomer	enthalpy above the lowest of these (kcal/mol)
C=C(C)CC(=O)OC(=O)CC(N)=O	0.0
C=C(CO/C=C\OC(C)=O)C(N)=O	32.2
O=C(/C=C(\O)C1CCC1)C[N+](=O)[O-]	94.6

### C15H25F3NOPS (±0.3 kcal/mol)

isomer	enthalpy above the lowest of these (kcal/mol)
CO[C@H]1[C@H]2CSC[C@H]2[C@@H]2C[C@H](P(C)C)NC[C@H]2[C@@H]1C(F)(F)F	0.0
CO[C@H]1[C@H]2CSC[C@H]2[C@@H]2C[C@@H](P(C)C)NC[C@H]2[C@@H]1C(F)(F)F	1.8
CO[C@H]1[C@H]2CSC[C@H]2[C@@H]2C[C@@H](P(C)C)NC[C@H]2[C@H]1C(F)(F)F	8.7
CO[C@H]1[C@H]2CSC[C@H]2[C@H]2C[C@@H](P(C)C)NC[C@H]2[C@H]1C(F)(F)F	10.2

### C9H11NO3 (±0.6 kcal/mol)

isomer	enthalpy above the lowest of these (kcal/mol)
CN(C)c1ccc(C(=O)O)cc1O	0.0
COC(=O)c1cc(O)cc(CN)c1	3.4
CC(=O)Oc1cc(O)cc(CN)c1	3.9
CC(=O)Cc1cc(CC(C)=O)on1	38.6
C=CCOc1c(O)c[nH]c1C(C)=O	40.2
O=C(O)Cc1cc(C2CCC2)on1	41.9

### C11H19NS (±0.2 kcal/mol)

isomer	enthalpy above the lowest of these (kcal/mol)
C1CN[C@H]2SCCC[C@]23CC[C@@H]3C1	0.0
C1CN[C@H]2SCCC[C@]23CC[C@H]3C1	0.9
C1CN[C@H]2SCCC[C@@]23CC[C@H]3C1	1.6
C1CN[C@H]2SCCC[C@@]23CC[C@@H]3C1	15.1

### C6H7NO4 (±0.5 kcal/mol)

isomer	enthalpy above the lowest of these (kcal/mol)
NC(=O)/C=C\[C@H](C=O)C(=O)O	0.0
O=C(O)/C=C/C=N/CC(=O)O	7.1
CC(=O)O/N=C/C=C/C(=O)O	36.9
C=CO[C@H](/C=C/C=O)[N+](=O)[O-]	112.5
O=C[C@H](/C=C/[C@H]1CO1)[N+](=O)[O-]	122.6

### C8H10O3 (±0.2 kcal/mol)

isomer	enthalpy above the lowest of these (kcal/mol)
CC(=O)O/C=C/C=C/C=C/O	0.0
CC(=O)O/C=C/C=C/C=C\O	0.3
CC(=O)O/C=C/C=C\C=C\O	1.1
CC(=O)O/C=C/C=C\C=C/O	1.3